**Computed isomers (gas phase, 298.15 K)**

**C16H27NS2 (±0.3 kcal/mol)**

isomer	relative enthalpy (kcal/mol)
C(=C/[C@H]1CCNCCS1)/[C@H]1CC[C@H]2CCSC[C@@H]2C1	0.0
C(=C/[C@H]1CCNCCS1)/[C@H]1CC[C@@H]2CCSC[C@H]2C1	1.3
C(=C/[C@H]1CCNCCS1)/[C@@H]1CC[C@H]2CCSC[C@@H]2C1	1.4
C(=C/[C@H]1CCNCCS1)/[C@@H]1CC[C@H]2CCSC[C@H]2C1	9.6

**C13H26N2 (±0.7 kcal/mol)**

isomer	relative enthalpy (kcal/mol)
CC(C)[C@H]1CC[C@H](CN)[C@@H]2NCC[C@@]21C	0.0
NC[C@H]1CCCC[C@@]2(N)CCCCC[C@@H]12	2.5
CNC1(C[C@H]2CCCNC2)CCCCC1	5.4
CC(C)(C)[C@H]1C[C@@H]2CC[C@](N)(CN)C[C@@H]21	9.7

**C5H9NO3S (±0.5 kcal/mol)**

isomer	relative enthalpy (kcal/mol)
CC(=O)OCNC(=O)CS	0.0
CSCC(=O)OCC(N)=O	1.7
CC(=O)OCC(=O)NCS	4.0
CS(=O)(=O)[C@H]1CCC(=O)N1	12.4
C=C[C@H](N[S@@](C)=O)C(=O)O	37.5
CS[C@H](N[C@H]1CO1)C(=O)O	39.7
C=CCNS(=O)(=O)CC=O	48.9
C[S@](=O)[C@@H]1CC[C@H]1[N+](=O)[O-]	109.5

**C13H13N (±0.2 kcal/mol)**

isomer	relative enthalpy (kcal/mol)
N#Cc1cccc(/C=C/CC2CC2)c1	0.0
N#Cc1cccc(/C=C\CC2CC2)c1	1.9

**C5H9NS (±0.3 kcal/mol)**

isomer	relative enthalpy (kcal/mol)
NCC1=C[C@H](S)C1	0.0
CS[C@H]1C=C1CN	24.1

**C10H15NO3 (±0.2 kcal/mol)**

isomer	relative enthalpy (kcal/mol)
C=C[C@H](N/C=C\CC(C)=O)OC(C)=O	0.0
C=C[C@H](N/C=C/CC(C)=O)OC(C)=O	1.8

**C11H22N4O2S (±0.3 kcal/mol)**

isomer	relative enthalpy (kcal/mol)
CSC[C@](C)(CO)[C@](C)(N)[C@@H](CO)c1nc[nH]n1	0.0
CSC[C@](C)(CO)[C@](C)(N)[C@H](CO)c1nc[nH]n1	0.7
CSC[C@](C)(CO)[C@@](C)(N)[C@H](CO)c1nc[nH]n1	1.5
CSC[C@](C)(CO)[C@@](C)(N)[C@@H](CO)c1nc[nH]n1	2.7

**C8H13NO2 (±0.2 kcal/mol)**

isomer	relative enthalpy (kcal/mol)
COC/C=C/C=C\NC(C)=O	0.0
COC/C=C/C=C/NC(C)=O	0.1
COC/C=C\C=C/NC(C)=O	0.5
COC/C=C\C=C\NC(C)=O	1.3